## Conformers (calculated, isolated molecules, atoms numbered as in the SMILES, hydrogens last, from a machine-learned potential, ±0.1 kcal/mol)

### N[C@@H](C=O)C(=O)NCCC(=O)O

conformer: shape | energy above the lowest (kcal/mol)
1: H13-N1-C2-C3 131°; N1-C2-C3-O4 -9°; N1-C2-C5-O6 173°; C2-C5-N7-C8 179°; C5-N7-C8-C9 -84°; hydrogen bond N1-H···O4 2.16 Å | 0.00
2: H13-N1-C2-C3 10°; N1-C2-C3-O4 -8°; N1-C2-C5-O6 175°; C2-C5-N7-C8 180°; C5-N7-C8-C9 75°; hydrogen bond N1-H···O4 2.16 Å; hydrogen bond N7-H···N1 2.17 Å | 1.49
3: H13-N1-C2-C3 10°; N1-C2-C3-O4 -8°; N1-C2-C5-O6 175°; C2-C5-N7-C8 -179°; C5-N7-C8-C9 -76°; hydrogen bond N1-H···O4 2.15 Å; hydrogen bond N7-H···N1 2.16 Å | 2.84

### C[Si](C)(C)[C@H]1CC[C@@H](C)CC1

1: C1-Si2-C5-C6 58°; Si2 on C5 equatorial; C9 on C8 axial | 0.00
2: C1-Si2-C5-C6 -176° | 4.09
3: C1-Si2-C5-C6 -56° | 4.51

### CNc1cc(Nc2cccc3cccnc23)c(CCO)c(F)n1

1: C1-N2-C3-C4 17°; C4-C5-N6-C7 -20°; C5-N6-C7-C8 -30°; C5-C17-C18-C19 91°; C17-C18-C19-O20 -59°; hydrogen bond N6-H···O20 2.24 Å | 0.00
2: C1-N2-C3-C4 14°; C4-C5-N6-C7 8°; C5-N6-C7-C8 28°; C5-C17-C18-C19 92°; C17-C18-C19-O20 -64° | 1.56
3: C1-N2-C3-C4 -165°; C4-C5-N6-C7 -9°; C5-N6-C7-C8 -29°; C5-C17-C18-C19 83°; C17-C18-C19-O20 -177°; hydrogen bond N6-H···N15 2.10 Å | 2.28
4: C1-N2-C3-C4 14°; C4-C5-N6-C7 118°; C5-N6-C7-C8 10°; C5-C17-C18-C19 -105°; C17-C18-C19-O20 63° | 3.63
5: C1-N2-C3-C4 -169°; C4-C5-N6-C7 50°; C5-N6-C7-C8 -7°; C5-C17-C18-C19 8°; C17-C18-C19-O20 -76°; hydrogen bond N6-H···O20 1.88 Å; hydrogen bond O20-H···N15 2.03 Å | 3.78

### CN(c1ccccn1)[C@@]1(C(F)(F)F)CC[C@@]2(O)CCC[C@H]2S1

1: C1-N2-C3-C4 135°; C1-N2-C9-C10 -47°; N2-C9-C10-F11 -167°; C15-C16-O17-H34 65° | 0.00
2: C1-N2-C3-C4 112°; C1-N2-C9-C10 -172°; N2-C9-C10-F11 57°; C15-C16-O17-H34 67° | 0.24
3: C1-N2-C3-C4 135°; C1-N2-C9-C10 -46°; N2-C9-C10-F11 -47°; C15-C16-O17-H34 -60° | 0.92
4: C1-N2-C3-C4 -26°; C1-N2-C9-C10 68°; N2-C9-C10-F11 -58°; C15-C16-O17-H34 66° | 1.07
5: C1-N2-C3-C4 7°; C1-N2-C9-C10 22°; N2-C9-C10-F11 -64°; C15-C16-O17-H34 -69° | 1.57

### CN(c1ccccn1)[C@@]1(C(F)(F)F)CC[C@]2(O)CCC[C@H]2S1

1: C1-N2-C3-C4 -49°; C1-N2-C9-C10 45°; N2-C9-C10-F11 52°; C15-C16-O17-H34 64°; hydrogen bond O17-H···N8 1.95 Å | 0.00
2: C1-N2-C3-C4 5°; C1-N2-C9-C10 3°; N2-C9-C10-F11 65°; C15-C16-O17-H34 63°; N2 on C9 equatorial; C10 on C9 axial; O17 on C16 axial; C18 on C16 equatorial; C20 on C21 equatorial; hydrogen bond O17-H···N8 1.90 Å | 0.12
3: C1-N2-C3-C4 114°; C1-N2-C9-C10 -81°; N2-C9-C10-F11 -173°; C15-C16-O17-H34 75°; N2 on C9 equatorial; C10 on C9 axial; O17 on C16 axial; C18 on C16 equatorial; C20 on C21 equatorial | 2.44
4: C1-N2-C3-C4 62°; C1-N2-C9-C10 54°; N2-C9-C10-F11 47°; C15-C16-O17-H34 55° | 2.81
5: C1-N2-C3-C4 -116°; C1-N2-C9-C10 -177°; N2-C9-C10-F11 73°; C15-C16-O17-H34 84°; N2 on C9 equatorial; C10 on C9 axial; O17 on C16 axial; C18 on C16 equatorial; C20 on C21 equatorial | 3.44

### C=C[C@@H](CCO)O/C=C\c1cccs1

1: C1-C2-C3-C4 113°; C2-C3-C4-C5 59°; C3-C4-C5-O6 70°; C4-C5-O6-H23 -50°; C2-C3-O7-C8 64° | 0.00
2: C1-C2-C3-C4 114°; C2-C3-C4-C5 59°; C3-C4-C5-O6 69°; C4-C5-O6-H23 -49°; C2-C3-O7-C8 65° | 0.03
3: C1-C2-C3-C4 113°; C2-C3-C4-C5 177°; C3-C4-C5-O6 60°; C4-C5-O6-H23 -175°; C2-C3-O7-C8 132° | 0.36
4: C1-C2-C3-C4 110°; C2-C3-C4-C5 62°; C3-C4-C5-O6 75°; C4-C5-O6-H23 -58°; C2-C3-O7-C8 161° | 1.08
5: C1-C2-C3-C4 122°; C2-C3-C4-C5 88°; C3-C4-C5-O6 -51°; C4-C5-O6-H23 79°; C2-C3-O7-C8 67° | 1.29